Calculated geometry (isolated molecules, Å, at the energy minimum)

56
C17H32FNO3SSi
H 0.2730 3.8414 -0.8143
C 2.4379 -1.6735 -1.5759
H 2.7720 -0.0291 0.2430
H 0.9578 2.1912 2.6021
C 1.8955 2.7769 -3.3435
Si 0.4105 2.0212 -2.4807
H 1.9835 -0.3133 -3.1610
H -2.3626 -0.8643 -0.8835
H 2.6376 -2.4311 -2.3377
H 0.5916 -1.1312 -2.4962
F 1.2524 -0.2433 3.1196
H -0.2020 -1.0681 1.9310
C 1.9846 0.3501 2.1062
H 2.5881 3.2167 -2.6236
H 3.0133 0.3985 2.4583
C -3.2183 -0.7208 3.8172
H -1.1394 -1.2007 3.9120
O -3.3200 -0.0496 2.5546
C -0.7322 1.4139 -3.8378
C 0.6740 0.2829 -0.0016
H -0.3554 0.5115 -4.3225
H -3.0918 0.0182 4.6125
H -0.8213 4.1190 -2.1744
O 1.8870 -1.7538 0.8751
H -1.7449 1.2162 -3.4899
C 1.8634 -2.4370 -0.3865
H -2.9715 -1.7548 0.9547
H -1.9007 0.8318 -0.8610
H 3.4114 -1.2460 -1.3226
C -2.0907 -1.7328 3.8577
S -1.9123 0.6413 2.0088
H -1.2539 2.9821 -0.8880
N -0.4966 -0.5523 -0.0315
C 1.1897 0.6425 -1.4065
H 2.1511 1.1344 -1.2002
H -4.1874 -1.2065 3.9389
H 2.2125 2.3468 1.3459
H -2.1817 -2.2956 4.7897
H -1.1468 -0.3022 -2.0071
C 1.8750 -0.3690 0.7711
C -1.9787 -2.0429 1.2932
C -0.4312 3.3597 -1.4928
H -1.2124 -3.3638 2.8081
H 1.5833 3.5677 -4.0278
C -1.0384 -0.8422 1.2823
H 2.4473 2.0373 -3.9270
C 1.5182 -0.6232 -2.2212
H -2.9622 -3.3344 2.7048
C 1.4171 1.7071 1.7433
C -2.0714 -2.7026 2.6774
H -0.7939 2.1907 -4.6030
H 2.4453 -3.3424 -0.2208
O 0.4132 1.4926 0.7581
H 0.8318 -2.7160 -0.6080
H -1.5777 -2.7647 0.5782
C -1.5224 -0.1842 -0.9975
SMILES: CN([C@@H]1CCCCOS1)[C@@]12OC[C@@H](F)[C@H]1OCCC[C@H]2[Si](C)(C)C

56
C17H32FNO3SSi
H -1.9962 2.2826 1.2364
C 2.3748 0.2223 0.3667
H -1.6903 -2.5718 0.3018
C 3.3231 -0.6752 1.1586
H -2.2788 -1.2055 -1.5861
H -0.8369 -2.9607 -1.1971
C -1.7144 -0.7037 2.6803
H -1.6442 -2.0710 -5.3336
C -0.2241 -0.6032 -1.3489
H 2.2053 -2.5063 0.8661
H 1.0985 2.4689 -1.6468
H 2.8996 1.1570 0.1560
H -2.2660 0.0736 3.2070
O -1.2729 -0.1938 1.4311
C -1.9875 0.4442 -2.9366
C -2.3922 -0.4898 -4.0752
H 1.5413 4.4255 1.4240
H -2.0306 0.3172 -0.7706
O -0.6483 -2.1376 -3.5789
H 0.3126 0.3360 -1.2447
H -0.6205 -1.8335 4.2106
Si 0.4468 2.3103 0.7703
H -3.2056 -1.1345 -3.7339
H -0.5015 -0.7352 -5.0859
F 0.0931 0.0267 4.0139
C -1.6982 -0.2828 -1.6175
H -1.1262 1.0451 -3.2382
C -0.4656 -1.0975 3.4242
H 0.0529 -2.6182 2.0732
H 3.7093 -0.1303 2.0233
H -1.0621 2.4253 2.7244
C 0.4102 -1.6101 2.2955
H 4.1800 -0.9400 0.5335
H 2.7697 3.2466 0.9817
H -2.8086 1.1429 -2.7692
C -1.1207 2.7495 1.6841
H -2.7804 0.0946 -4.9136
C 1.0420 0.5292 1.0841
N 0.0410 -1.3971 -0.1521
C 2.6862 -1.9505 1.6750
C -0.7011 -2.6530 -0.1627
H 2.1827 -0.2434 -0.5993
C 0.2590 2.7977 -1.0308
C 1.8148 3.3707 1.4931
C -1.2680 -1.3492 -4.6092
H 1.9679 3.1383 2.5487
H 3.4411 -2.5868 2.1358
S 0.5881 -1.3746 -2.7905
H -2.3634 -1.5743 2.5384
H -0.6601 2.4152 -1.4740
H -1.2583 3.8330 1.6754
O 1.7427 -1.6507 2.7041
C 0.0639 -0.6707 1.0968
H -0.1424 -3.4469 0.3283
H 0.2196 3.8877 -1.0901
H 1.2993 0.6575 2.1430
SMILES: CN([C@@H]1CCCCOS1)[C@@]12OC[C@H](F)[C@@H]1OCCC[C@H]2[Si](C)(C)C

38
C11H23N3O
C -0.8835 -0.7553 1.2745
N 0.0314 -0.0322 2.1564
H 1.8628 -0.0987 -0.9742
H -2.3779 -1.0747 -1.0532
H -3.1864 -2.3228 1.0548
H -1.0815 -1.7538 -2.0204
H 1.4508 -0.9383 3.0351
H 0.9170 3.6554 -1.1902
C 1.5875 1.7761 -2.0398
H 2.4583 3.5099 0.6790
C -1.4522 -1.6565 -0.9999
H -1.5511 -1.9757 2.8966
H 0.5118 -1.4589 -0.1816
H -0.2847 -2.7052 1.9167
H -0.8583 -3.6369 -0.4094
H 0.2515 0.8583 1.7114
N -0.1070 0.3852 -0.8623
C 1.8524 3.1329 -1.3919
C 1.2773 0.8171 -0.8696
H 2.4857 3.7808 -1.9940
O 1.3187 -0.7012 2.1157
C -0.4140 -0.8770 -0.1873
C -1.2063 -2.1195 1.8713
H -2.4354 -3.8491 1.4877
C -1.7616 -3.0195 -0.3935
C -2.2398 -2.8717 1.0443
H 0.7811 1.7776 -2.7689
H -1.7969 -0.1497 1.2929
C -1.0720 1.4497 -0.6803
H 2.4900 1.4323 -2.5462
H -1.0012 1.9584 0.2894
N 1.7061 1.5710 0.3291
H 2.1952 0.9669 0.9757
H -0.9363 2.2040 -1.4549
H 3.5563 2.4765 -0.2492
C 2.5017 2.7277 -0.0783
H -2.0799 1.0532 -0.7885
H -2.5096 -3.5362 -0.9969
SMILES: CN([C@@H]1CCCC[C@H]1NO)[C@H]1CCCN1